Computed hydrolysis of the C(=O)-O bond with O by substituent (isolated molecules, 298.15 K, ±0.6 kcal/mol):

| substituent | molecule | product | reaction enthalpy (kcal/mol) |
| --- | --- | --- | --- |
| dimethylamino | CC(=O)OC(C)CN(C)C | CC(=O)O + CC(O)CN(C)C | 1.6 |
| bromo | CC(=O)OC(C)CBr | CC(=O)O + CC(O)CBr | 1.9 |
| fluoro | CC(=O)OC(C)CF | CC(=O)O + CC(O)CF | 1.9 |
| amino | CC(=O)OC(C)CN | CC(=O)O + CC(O)CN | 2.0 |
| phenoxy | CC(=O)OC(C)COc1ccccc1 | CC(=O)O + CC(O)COc1ccccc1 | 2.2 |
| mercapto | CC(=O)OC(C)CS | CC(=O)O + CC(O)CS | 2.3 |
| propynyl | CC#CCC(C)OC(C)=O | CC#CCC(C)O + CC(=O)O | 2.5 |
| ethynyl | C#CCC(C)OC(C)=O | C#CCC(C)O + CC(=O)O | 2.5 |
| trifluoromethyl | CC(=O)OC(C)CC(F)(F)F | CC(=O)O + CC(O)CC(F)(F)F | 2.6 |
| vinyl | C=CCC(C)OC(C)=O | C=CCC(C)O + CC(=O)O | 2.8 |
| cyano | CC(=O)OC(C)CC#N | CC(=O)O + CC(O)CC#N | 2.9 |
| hydroxy | CC(=O)OC(C)CO | CC(=O)O + CC(O)CO | 3.1 |
| isopropenyl | C=C(C)CC(C)OC(C)=O | C=C(C)CC(C)O + CC(=O)O | 3.4 |
| 4-pyridyl | CC(=O)OC(C)Cc1ccncc1 | CC(=O)O + CC(O)Cc1ccncc1 | 3.5 |
| fluoromethyl | CC(=O)OC(C)CCF | CC(=O)O + CC(O)CCF | 3.6 |
| 4-cyanophenyl | CC(=O)OC(C)Cc1ccc(C#N)cc1 | CC(=O)O + CC(O)Cc1ccc(C#N)cc1 | 3.6 |
| 4-nitrophenyl | CC(=O)OC(C)Cc1ccc([N+](=O)[O-])cc1 | CC(=O)O + CC(O)Cc1ccc([N+](=O)[O-])cc1 | 3.7 |
| 4-methylphenyl | CC(=O)OC(C)Cc1ccc(C)cc1 | CC(=O)O + Cc1ccc(CC(C)O)cc1 | 4.2 |
| H | CC(=O)OC(C)C | CC(=O)O + CC(C)O | 4.3 |
| benzyl | CC(=O)OC(C)CCc1ccccc1 | CC(=O)O + CC(O)CCc1ccccc1 | 4.3 |